Acidities, calculated (isolated molecules, 298.15 K, ±0.5 kcal/mol)

O=Cc1ncc(O)cn1

| ion formed | atom | deprotonation enthalpy (kcal/mol) |
| --- | --- | --- |
| O=Cc1ncc([O-])cn1 | O | 323.4 |

OCc1cnc(O)nc1

| ion formed | atom | deprotonation enthalpy (kcal/mol) |
| --- | --- | --- |
| [O-]c1ncc(CO)cn1 | O | 337.8 |
| [O-]Cc1cnc(O)nc1 | O | 360.8 |